## Deprotonation enthalpies, calculated (gas phase, 298.15 K, ±0.6 kcal/mol)

### O=C(O)c1cccc(NCC(F)(F)F)c1

ion formed	atom	deprotonation enthalpy (kcal/mol)
O=C([O-])c1cccc(NCC(F)(F)F)c1	O	337.2
O=C(O)c1cccc([N-]CC(F)(F)F)c1	N	346.6

### O=C(O)c1cccc(NCCc2ccccc2)c1

ion formed	atom	deprotonation enthalpy (kcal/mol)
O=C([O-])c1cccc(NCCc2ccccc2)c1	O	340.2
O=C(O)c1cccc([N-]CCc2ccccc2)c1	N	356.7